**Computed bond dissociation enthalpies (isolated molecules, 298.15 K, machine-learned potential, ±0.02 eV)**

C#Cc1ccccc1S

| bond | radicals formed | bond dissociation enthalpy (eV) |
| --- | --- | --- |
| C-C | [C]#C + Sc1[c]cccc1 | 6.113 |
| C-S | C#Cc1[c]cccc1 + sulfanyl radical ([SH]) | 3.906 |
| C-H | [C]#Cc1ccccc1S + hydrogen atom ([H]) | 5.578 |
| C-H | C#Cc1[c]cccc1S + hydrogen atom ([H]) | 4.930 |
| C-H | C#Cc1c[c]ccc1S + hydrogen atom ([H]) | 4.926 |
| C-H | C#Cc1cc[c]cc1S + hydrogen atom ([H]) | 4.897 |
| C-H | C#Cc1ccc[c]c1S + hydrogen atom ([H]) | 4.919 |
| S-H | C#Cc1ccccc1[S] + hydrogen atom ([H]) | 3.598 |

CSCC(C)CC(C)=O

| bond | radicals formed | bond dissociation enthalpy (eV) |
| --- | --- | --- |
| C-S | methyl radical ([CH3]) + CC(=O)CC(C)C[S] | 3.205 |
| C-S | C[S] + [CH2]C(C)CC(C)=O | 3.245 |
| C-C | [CH2]SC + C[CH]CC(C)=O | 3.572 |
| C-C | CSC[CH]CC(C)=O + methyl radical ([CH3]) | 3.811 |
| C-C | C[CH]CSC + [CH2]C(C)=O | 3.606 |
| C-C | [CH2]C(C)CSC + acetyl radical (C[C]=O) | 3.718 |
| C-C | CSCC(C)C[C]=O + methyl radical ([CH3]) | 3.728 |
| C-H | [CH2]SCC(C)CC(C)=O + hydrogen atom ([H]) | 4.100 |
| C-H | CS[CH]C(C)CC(C)=O + hydrogen atom ([H]) | 4.100 |
| C-H | CSC[C](C)CC(C)=O + hydrogen atom ([H]) | 4.218 |
| C-H | [CH2]C(CSC)CC(C)=O + hydrogen atom ([H]) | 4.417 |
| C-H | CSCC(C)[CH]C(C)=O + hydrogen atom ([H]) | 4.044 |
| C-H | [CH2]C(=O)CC(C)CSC + hydrogen atom ([H]) | 4.230 |

O=CCOC(=O)CBr

| bond | radicals formed | bond dissociation enthalpy (eV) |
| --- | --- | --- |
| C-C | formyl radical ([CH]=O) + [CH2]OC(=O)CBr | 3.518 |
| C-O | [CH2]C=O + [O]C(=O)CBr | 3.492 |
| C-O | [O]CC=O + O=[C]CBr | 4.233 |
| C-C | O=[C]OCC=O + [CH2]Br | 3.940 |
| C-Br | [CH2]C(=O)OCC=O + bromine atom ([Br]) | 2.726 |
| C-H | O=[C]COC(=O)CBr + hydrogen atom ([H]) | 3.893 |
| C-H | O=C[CH]OC(=O)CBr + hydrogen atom ([H]) | 3.874 |
| C-H | O=CCOC(=O)[CH]Br + hydrogen atom ([H]) | 4.054 |

Nc1ncc(Cl)cn1

| bond | radicals formed | bond dissociation enthalpy (eV) |
| --- | --- | --- |
| C-N | amino radical ([NH2]) + Clc1cn[c]nc1 | 4.857 |
| C-Cl | Nc1nc[c]cn1 + chlorine atom ([Cl]) | 4.239 |
| N-H | [NH]c1ncc(Cl)cn1 + hydrogen atom ([H]) | 4.480 |
| C-H | Nc1n[c]c(Cl)cn1 + hydrogen atom ([H]) | 4.672 |